Bonds broken and formed, computed (isolated molecules, 298.15 K, bond dissociation enthalpies in kcal/mol, from a machine-learned potential, ±0.4 kcal/mol)

O=[N+]([O-])C=S + N (ammonia) → NC=S + O=[NH+][O-]
Broken: C-N in O=[N+]([O-])C=S 48.4, N-H in N (ammonia) 107.2
Formed: C-N in NC=S 99.1, N-H in O=[NH+][O-] 70.4
ΔH = 155.6 - 169.5 = -13.9 kcal/mol